## Computed bond dissociation enthalpies (isolated molecules, 298.15 K, some bonds left out, machine-learned potential, ±2 kJ/mol)

### COOCC=CCCc1ccccc1

| bond | radicals formed | bond dissociation enthalpy (kJ/mol) |
| --- | --- | --- |
| C-O | [CH3] (methyl radical) + [O]OCC=CCCc1ccccc1 | 282.8 |
| O-O | C[O] (methoxy radical) + [O]CC=CCCc1ccccc1 | 164.0 |
| C-O | CO[O] + [CH2]C=CCCc1ccccc1 | 228.4 |
| C-C | [CH]=CCOOC + [CH2]Cc1ccccc1 | 430.2 |
| C-C | [CH2]C=CCOOC + [CH2]c1ccccc1 (benzyl radical) | 265.5 |
| C-C | [CH2]CC=CCOOC + [c]1ccccc1 (phenyl radical) | 434.7 |
| C-H | COOC[C]=CCCc1ccccc1 + [H] (hydrogen atom) | 455.3 |
| C-H | COOCC=[C]CCc1ccccc1 + [H] (hydrogen atom) | 451.1 |
| C-H | COOCC=C[CH]Cc1ccccc1 + [H] (hydrogen atom) | 355.7 |
| C-H | COOCC=CC[CH]c1ccccc1 + [H] (hydrogen atom) | 367.7 |
| C-H | COOCC=CCCc1[c]cccc1 + [H] (hydrogen atom) | 468.1 |
| C-H | COOCC=CCCc1c[c]ccc1 + [H] (hydrogen atom) | 470.2 |
| C-H | COOCC=CCCc1cc[c]cc1 + [H] (hydrogen atom) | 472.8 |

### COP(=O)(CC=CCBr)OC

| bond | radicals formed | bond dissociation enthalpy (kJ/mol) |
| --- | --- | --- |
| C-O | [CH3] (methyl radical) + COP([O])(=O)CC=CCBr | 382.6 |
| O-P | C[O] (methoxy radical) + CO[P](=O)CC=CCBr | 461.2 |
| C-P | CO[P](=O)OC + [CH2]C=CCBr | 324.7 |
| C-C | [CH2]P(=O)(OC)OC + [CH]=CCBr | 433.7 |
| C-C | [CH]=CCP(=O)(OC)OC + [CH2]Br | 428.7 |
| C-Br | [CH2]C=CCP(=O)(OC)OC + [Br] (bromine atom) | 238.0 |
| C-H | [CH2]OP(=O)(CC=CCBr)OC + [H] (hydrogen atom) | 418.1 |
| C-H | COP(=O)([CH]C=CCBr)OC + [H] (hydrogen atom) | 366.8 |
| C-H | COP(=O)(C[C]=CCBr)OC + [H] (hydrogen atom) | 459.6 |
| C-H | COP(=O)(CC=[C]CBr)OC + [H] (hydrogen atom) | 460.0 |
| C-H | COP(=O)(CC=C[CH]Br)OC + [H] (hydrogen atom) | 363.6 |

### COP(=O)(CC=CCCO)OC

| bond | radicals formed | bond dissociation enthalpy (kJ/mol) |
| --- | --- | --- |
| C-O | [CH3] (methyl radical) + COP([O])(=O)CC=CCCO | 386.6 |
| O-P | C[O] (methoxy radical) + CO[P](=O)CC=CCCO | 463.8 |
| C-P | CO[P](=O)OC + [CH2]C=CCCO | 341.5 |
| C-C | [CH2]P(=O)(OC)OC + [CH]=CCCO | 442.6 |
| C-C | [CH]=CCP(=O)(OC)OC + [CH2]CO | 444.6 |
| C-C | [CH2]C=CCP(=O)(OC)OC + [CH2]O | 319.0 |
| C-O | [CH2]CC=CCP(=O)(OC)OC + [OH] (hydroxyl radical) | 416.4 |
| C-H | [CH2]OP(=O)(CC=CCCO)OC + [H] (hydrogen atom) | 416.1 |
| C-H | COP(=O)([CH]C=CCCO)OC + [H] (hydrogen atom) | 375.9 |
| C-H | COP(=O)(C[C]=CCCO)OC + [H] (hydrogen atom) | 457.1 |
| C-H | COP(=O)(CC=[C]CCO)OC + [H] (hydrogen atom) | 450.3 |
| C-H | COP(=O)(CC=C[CH]CO)OC + [H] (hydrogen atom) | 382.7 |
| C-H | COP(=O)(CC=CC[CH]O)OC + [H] (hydrogen atom) | 402.5 |
| O-H | COP(=O)(CC=CCC[O])OC + [H] (hydrogen atom) | 457.9 |

### COP(=O)(CC=CCF)OC

| bond | radicals formed | bond dissociation enthalpy (kJ/mol) |
| --- | --- | --- |
| C-O | [CH3] (methyl radical) + COP([O])(=O)CC=CCF | 381.4 |
| O-P | C[O] (methoxy radical) + CO[P](=O)CC=CCF | 461.6 |
| C-P | CO[P](=O)OC + [CH2]C=CCF | 327.0 |
| C-C | [CH2]P(=O)(OC)OC + [CH]=CCF | 430.5 |
| C-C | [CH]=CCP(=O)(OC)OC + [CH2]F | 431.6 |
| C-F | [CH2]C=CCP(=O)(OC)OC + [F] (fluorine atom) | 407.1 |
| C-H | [CH2]OP(=O)(CC=CCF)OC + [H] (hydrogen atom) | 417.5 |
| C-H | COP(=O)([CH]C=CCF)OC + [H] (hydrogen atom) | 367.9 |
| C-H | COP(=O)(C[C]=CCF)OC + [H] (hydrogen atom) | 457.9 |
| C-H | COP(=O)(CC=[C]CF)OC + [H] (hydrogen atom) | 463.1 |
| C-H | COP(=O)(CC=C[CH]F)OC + [H] (hydrogen atom) | 356.8 |

### COP(=O)(OC)OCC=CCN

| bond | radicals formed | bond dissociation enthalpy (kJ/mol) |
| --- | --- | --- |
| C-O | [CH3] (methyl radical) + COP([O])(=O)OCC=CCN | 383.7 |
| O-P | C[O] (methoxy radical) + CO[P](=O)OCC=CCN | 471.2 |
| O-P | CO[P](=O)OC + NCC=CC[O] | 478.3 |
| C-O | COP([O])(=O)OC + [CH2]C=CCN | 327.0 |
| C-C | [CH2]OP(=O)(OC)OC + [CH]=CCN | 428.4 |
| C-C | [CH]=CCOP(=O)(OC)OC + [CH2]N | 400.5 |
| C-N | [CH2]C=CCOP(=O)(OC)OC + [NH2] (amino radical) | 300.1 |
| C-H | [CH2]OP(=O)(OC)OCC=CCN + [H] (hydrogen atom) | 416.8 |
| C-H | COP(=O)(OC)O[CH]C=CCN + [H] (hydrogen atom) | 356.3 |
| C-H | COP(=O)(OC)OC[C]=CCN + [H] (hydrogen atom) | 456.3 |
| C-H | COP(=O)(OC)OCC=[C]CN + [H] (hydrogen atom) | 453.4 |
| C-H | COP(=O)(OC)OCC=C[CH]N + [H] (hydrogen atom) | 317.0 |
| N-H | COP(=O)(OC)OCC=CC[NH] + [H] (hydrogen atom) | 424.8 |

### COP(=O)(OC)OCC=CCS(C)(=O)=O

| bond | radicals formed | bond dissociation enthalpy (kJ/mol) |
| --- | --- | --- |
| C-O | [CH3] (methyl radical) + COP([O])(=O)OCC=CCS(C)(=O)=O | 379.2 |
| O-P | C[O] (methoxy radical) + CO[P](=O)OCC=CCS(C)(=O)=O | 467.4 |
| O-P | CO[P](=O)OC + CS(=O)(=O)CC=CC[O] | 484.7 |
| C-O | COP([O])(=O)OC + [CH2]C=CCS(C)(=O)=O | 329.8 |
| C-C | [CH2]OP(=O)(OC)OC + [CH]=CCS(C)(=O)=O | 435.3 |
| C-C | [CH]=CCOP(=O)(OC)OC + [CH2]S(C)(=O)=O | 452.3 |
| C-S | [CH2]C=CCOP(=O)(OC)OC + C[S](=O)=O | 251.9 |
| C-S | COP(=O)(OC)OCC=CC[S](=O)=O + [CH3] (methyl radical) | 310.8 |
| C-H | [CH2]OP(=O)(OC)OCC=CCS(C)(=O)=O + [H] (hydrogen atom) | 414.2 |
| C-H | COP(=O)(OC)O[CH]C=CCS(C)(=O)=O + [H] (hydrogen atom) | 359.2 |
| C-H | COP(=O)(OC)OC[C]=CCS(C)(=O)=O + [H] (hydrogen atom) | 464.5 |
| C-H | COP(=O)(OC)OCC=[C]CS(C)(=O)=O + [H] (hydrogen atom) | 460.7 |
| C-H | COP(=O)(OC)OCC=C[CH]S(C)(=O)=O + [H] (hydrogen atom) | 377.6 |
| C-H | [CH2]S(=O)(=O)CC=CCOP(=O)(OC)OC + [H] (hydrogen atom) | 435.6 |

### CP(C)(=O)CC=CCBr

| bond | radicals formed | bond dissociation enthalpy (kJ/mol) |
| --- | --- | --- |
| C-P | [CH3] (methyl radical) + C[P](=O)CC=CCBr | 360.7 |
| C-P | C[P](C)=O + [CH2]C=CCBr | 295.8 |
| C-C | [CH2]P(C)(C)=O + [CH]=CCBr | 431.6 |
| C-C | [CH]=CCP(C)(C)=O + [CH2]Br | 425.6 |
| C-Br | [CH2]C=CCP(C)(C)=O + [Br] (bromine atom) | 236.0 |
| C-H | [CH2]P(C)(=O)CC=CCBr + [H] (hydrogen atom) | 430.8 |
| C-H | CP(C)(=O)[CH]C=CCBr + [H] (hydrogen atom) | 360.3 |
| C-H | CP(C)(=O)C[C]=CCBr + [H] (hydrogen atom) | 454.5 |
| C-H | CP(C)(=O)CC=[C]CBr + [H] (hydrogen atom) | 456.3 |
| C-H | CP(C)(=O)CC=C[CH]Br + [H] (hydrogen atom) | 362.0 |

### CP(C)(=O)CC=CCCc1ccccc1

| bond | radicals formed | bond dissociation enthalpy (kJ/mol) |
| --- | --- | --- |
| C-P | [CH3] (methyl radical) + C[P](=O)CC=CCCc1ccccc1 | 363.9 |
| C-P | C[P](C)=O + [CH2]C=CCCc1ccccc1 | 308.2 |
| C-C | [CH2]P(C)(C)=O + [CH]=CCCc1ccccc1 | 436.5 |
| C-C | [CH]=CCP(C)(C)=O + [CH2]Cc1ccccc1 | 435.1 |
| C-C | [CH2]C=CCP(C)(C)=O + [CH2]c1ccccc1 (benzyl radical) | 271.3 |
| C-C | [CH2]CC=CCP(C)(C)=O + [c]1ccccc1 (phenyl radical) | 440.8 |
| C-H | [CH2]P(C)(=O)CC=CCCc1ccccc1 + [H] (hydrogen atom) | 432.4 |
| C-H | CP(C)(=O)[CH]C=CCCc1ccccc1 + [H] (hydrogen atom) | 364.6 |
| C-H | CP(C)(=O)C[C]=CCCc1ccccc1 + [H] (hydrogen atom) | 454.8 |
| C-H | CP(C)(=O)CC=[C]CCc1ccccc1 + [H] (hydrogen atom) | 455.6 |
| C-H | CP(C)(=O)CC=C[CH]Cc1ccccc1 + [H] (hydrogen atom) | 357.3 |
| C-H | CP(C)(=O)CC=CC[CH]c1ccccc1 + [H] (hydrogen atom) | 373.1 |
| C-H | CP(C)(=O)CC=CCCc1[c]cccc1 + [H] (hydrogen atom) | 471.1 |
| C-H | CP(C)(=O)CC=CCCc1c[c]ccc1 + [H] (hydrogen atom) | 472.0 |
| C-H | CP(C)(=O)CC=CCCc1cc[c]cc1 + [H] (hydrogen atom) | 470.7 |